Computed positions (Å), relaxed positions (Å), forces (kcal/mol/Å, ±0.2) and work on the way back, half of force times distance (kcal/mol), distorted molecules. Atoms in the order of the SMILES, hydrogens last

## O=C[C@@H](O)/C=C\C(=O)C(F)(F)F

{"atoms": ["O", "C", "C", "O", "C", "C", "C", "O", "C", "F", "F", "F", "H", "H", "H", "H", "H"],
 "positions": [[0.17, 3.258, -1.287], [0.113, 2.267, -0.586], [-0.786, 1.113, -1.03], [-1.479, 1.438, -2.181], [0.057, -0.096, -1.206], [0.49, -0.989, -0.274], [0.179, -0.857, 1.172], [-0.252, 0.124, 1.653], [0.45, -2.082, 2.041], [0.206, -1.876, 3.262], [-0.206, -3.136, 1.571], [1.832, -2.361, 1.921], [0.722, 2.103, 0.319], [-1.509, 0.961, -0.162], [-1.194, 2.365, -2.403], [0.265, -0.309, -2.266], [1.039, -1.846, -0.566]],
 "relaxed_positions": [[0.161, 3.263, -1.249], [0.112, 2.256, -0.586], [-0.794, 1.104, -1.001], [-1.474, 1.429, -2.178], [0.032, -0.131, -1.214], [0.482, -0.985, -0.281], [0.184, -0.835, 1.148], [-0.275, 0.153, 1.674], [0.489, -2.078, 2.01], [0.192, -1.882, 3.279], [-0.207, -3.127, 1.564], [1.788, -2.382, 1.916], [0.702, 2.12, 0.328], [-1.493, 0.947, -0.172], [-1.205, 2.331, -2.403], [0.261, -0.324, -2.255], [1.046, -1.857, -0.58]],
 "forces": [[1.3, -8.0, 15.5], [2.2, 4.4, -18.7], [-19.1, 5.7, 44.7], [8.1, 25.5, -13.8], [7.2, -32.4, -5.0], [-15.0, 24.4, 0.4], [22.7, -38.7, -50.3], [-26.7, 57.3, 36.5], [58.9, -10.9, -52.2], [-14.8, 1.4, 49.7], [-0.5, -4.2, 5.4], [-41.0, 4.3, 2.4], [-4.4, 5.2, -3.9], [17.7, 1.4, -20.1], [-7.3, -24.2, 4.7], [1.2, 2.6, 13.0], [9.7, -13.7, -8.3]],
 "work": [[0.3], [0.0], [0.7], [-0.1], [0.5], [0.1], [0.2], [1.5], [1.9], [0.5], [0.0], [0.9], [0.1], [0.2], [0.5], [0.0], [0.2]]}

Sum of the work: 7.4 kcal/mol. Energy above the relaxed shape: 7.5 kcal/mol

## CC#CCCc1ccc(Cl)cc1

{"atoms": ["C", "C", "C", "C", "C", "C", "C", "C", "C", "Cl", "C", "C", "H", "H", "H", "H", "H", "H", "H", "H", "H", "H", "H"],
 "positions": [[-0.858, 3.093, 1.894], [-0.023, 2.439, 0.995], [0.923, 1.873, 0.333], [1.792, 1.27, -0.674], [0.922, 0.424, -1.625], [0.216, -0.892, -0.966], [-1.097, -0.624, -0.533], [-1.729, -1.757, 0.203], [-1.071, -2.908, 0.366], [-1.804, -4.076, 1.401], [0.214, -3.01, 0.16], [0.945, -1.909, -0.648], [-1.765, 2.547, 2.062], [-0.517, 3.289, 2.872], [-1.272, 4.099, 1.553], [2.413, 2.029, -1.252], [2.568, 0.659, -0.019], [1.677, -0.092, -2.222], [0.277, 0.869, -2.265], [-1.726, 0.173, -0.949], [-2.772, -1.485, 0.44], [0.777, -3.923, 0.279], [2.048, -2.086, -0.971]],
 "relaxed_positions": [[-0.9, 3.129, 1.904], [0.044, 2.475, 1.001], [0.825, 1.927, 0.263], [1.729, 1.234, -0.652], [0.979, 0.328, -1.643], [0.252, -0.793, -0.955], [-1.075, -0.651, -0.553], [-1.735, -1.67, 0.124], [-1.053, -2.846, 0.403], [-1.866, -4.125, 1.245], [0.268, -3.017, 0.014], [0.909, -1.987, -0.663], [-1.817, 2.548, 1.985], [-0.475, 3.229, 2.9], [-1.159, 4.123, 1.542], [2.315, 1.967, -1.209], [2.435, 0.63, -0.078], [1.701, -0.083, -2.349], [0.273, 0.936, -2.21], [-1.6, 0.271, -0.767], [-2.764, -1.558, 0.432], [0.779, -3.943, 0.235], [1.938, -2.12, -0.972]],
 "forces": [[-71.4, 56.8, 8.1], [145.0, -78.4, -97.5], [-103.8, 79.0, 65.2], [18.9, -5.7, 28.9], [72.2, -114.2, 41.9], [-25.2, 187.3, -33.5], [-29.3, -102.4, 24.2], [-38.1, 152.3, -70.2], [-39.8, -22.5, 63.0], [-12.5, -19.9, 2.8], [141.4, 32.8, -93.3], [38.2, -156.5, 61.2], [-14.6, -14.7, -0.1], [25.8, 0.7, 24.2], [19.0, -25.1, -0.9], [-22.0, -18.7, 17.1], [-33.1, 15.2, -41.8], [0.6, 6.1, -15.7], [-44.2, 46.1, -33.9], [13.3, -2.8, 15.2], [13.4, -25.3, 6.7], [-3.0, -1.0, 11.1], [-50.9, 10.9, 17.1]],
 "work": [[2.6], [3.2], [4.9], [-0.2], [7.2], [8.6], [0.8], [9.5], [0.1], [0.7], [10.5], [5.0], [0.4], [0.9], [0.8], [2.0], [3.2], [1.0], [0.7], [2.1], [1.0], [-0.2], [2.6]]}

Sum of the work: 67.2 kcal/mol. Energy above the relaxed shape: 70.2 kcal/mol

## C[S@@](=O)/C=C/C=C\C#N

{"atoms": ["C", "S", "O", "C", "C", "C", "C", "C", "N", "H", "H", "H", "H", "H", "H", "H"],
 "positions": [[1.804, -2.454, 0.328], [0.814, -1.527, 1.512], [1.626, -0.373, 1.947], [-0.363, -0.929, 0.33], [-0.491, 0.389, 0.135], [-1.477, 0.944, -0.769], [-1.683, 2.285, -1.078], [-0.803, 3.256, -0.416], [-0.147, 4.081, 0.066], [2.614, -2.91, 0.89], [1.189, -3.225, -0.134], [2.193, -1.759, -0.412], [-0.994, -1.671, -0.143], [0.175, 1.058, 0.673], [-2.138, 0.253, -1.274], [-2.378, 2.609, -1.71]],
 "relaxed_positions": [[1.804, -2.454, 0.328], [0.814, -1.527, 1.512], [1.626, -0.373, 1.947], [-0.363, -0.929, 0.33], [-0.491, 0.389, 0.135], [-1.477, 0.944, -0.769], [-1.623, 2.257, -1.023], [-0.803, 3.256, -0.416], [-0.147, 4.081, 0.066], [2.614, -2.91, 0.89], [1.189, -3.225, -0.134], [2.193, -1.759, -0.412], [-0.994, -1.671, -0.143], [0.175, 1.058, 0.673], [-2.138, 0.253, -1.274], [-2.378, 2.609, -1.71]],
 "forces": [[-0.5, -0.2, -0.3], [0.2, 0.5, 0.1], [0.0, -0.1, 0.1], [-0.2, -0.3, -0.2], [-0.6, 9.2, -1.4], [-18.7, 39.6, -20.0], [104.4, -62.2, 96.2], [-23.0, -6.9, -19.2], [1.1, -2.9, 1.2], [0.2, 0.0, 0.3], [0.0, 0.0, -0.1], [0.1, 0.1, 0.0], [-0.6, -0.6, -0.5], [-0.4, -0.7, -0.3], [0.1, -3.8, 0.4], [-62.0, 28.3, -56.3]],
 "work": [[0.0], [0.0], [0.0], [0.0], [0.0], [0.0], [6.6], [0.0], [0.0], [0.0], [0.0], [0.0], [0.0], [0.0], [0.0], [0.0]]}

Sum of the work: 6.6 kcal/mol. Energy above the relaxed shape: 6.4 kcal/mol

## C=C[C@@H](OC(=O)CF)[S@](C)=O

{"atoms": ["C", "C", "C", "O", "C", "O", "C", "F", "S", "C", "O", "H", "H", "H", "H", "H", "H", "H", "H", "H"],
 "positions": [[-1.563, -0.946, -1.863], [-1.887, -0.175, -0.81], [-0.988, 0.078, 0.323], [0.229, -0.593, 0.241], [0.731, -1.192, 1.481], [0.075, -1.297, 2.348], [2.079, -1.489, 1.303], [2.642, -1.339, 0.041], [-0.645, 1.894, 0.601], [0.238, 2.099, -0.948], [0.388, 1.791, 1.679], [-0.558, -1.427, -1.936], [-2.257, -1.065, -2.74], [-2.904, 0.312, -0.93], [-1.514, -0.249, 1.337], [2.259, -2.47, 1.626], [2.716, -0.755, 1.988], [0.576, 3.128, -0.904], [-0.548, 2.102, -1.813], [0.975, 1.359, -1.028]],
 "relaxed_positions": [[-1.558, -0.921, -1.868], [-1.905, -0.166, -0.829], [-1.045, 0.07, 0.359], [0.196, -0.59, 0.252], [0.685, -1.112, 1.398], [0.057, -1.308, 2.397], [2.152, -1.449, 1.29], [2.641, -1.301, 0.015], [-0.642, 1.864, 0.603], [0.191, 2.117, -0.964], [0.418, 1.864, 1.639], [-0.602, -1.423, -1.9], [-2.234, -1.056, -2.699], [-2.868, 0.331, -0.802], [-1.538, -0.209, 1.291], [2.296, -2.478, 1.613], [2.687, -0.777, 1.958], [0.622, 3.113, -0.904], [-0.526, 2.061, -1.78], [0.974, 1.368, -1.071]],
 "forces": [[11.9, -6.1, -17.5], [-32.3, -3.0, -46.9], [-32.9, -17.4, 65.7], [11.4, -4.6, 2.7], [30.5, 87.9, -239.9], [-141.3, -40.7, 221.4], [138.9, 39.1, 9.8], [-18.8, -3.5, 9.6], [14.7, -28.3, 7.7], [-67.6, 39.7, -28.1], [-5.8, 12.4, -6.5], [-24.9, 8.5, 2.7], [17.9, 2.6, 27.0], [32.7, -8.1, 21.4], [20.7, 19.8, -43.8], [9.2, -33.0, 11.2], [-35.3, -34.8, -25.5], [13.2, -1.4, -0.3], [32.6, -8.9, 34.8], [25.3, -20.0, -5.6]],
 "work": [[0.0], [0.7], [2.2], [-0.2], [12.8], [6.9], [5.8], [-0.2], [0.5], [2.2], [0.5], [0.6], [0.8], [1.9], [1.2], [0.2], [1.3], [0.3], [1.1], [0.0]]}

Sum of the work: 38.5 kcal/mol. Energy above the relaxed shape: 38.6 kcal/mol

## COCc1cccc(/C=C\C(=O)OC)c1

{"atoms": ["C", "O", "C", "C", "C", "C", "C", "C", "C", "C", "C", "O", "O", "C", "C", "H", "H", "H", "H", "H", "H", "H", "H", "H", "H", "H", "H", "H", "H"],
 "positions": [[1.392, -2.314, 1.563], [0.792, -1.731, 2.808], [-0.357, -1.05, 2.699], [-0.061, 0.232, 2.199], [0.642, 1.285, 2.638], [0.783, 2.432, 2.162], [0.203, 2.717, 0.858], [-0.244, 1.593, 0.036], [-0.874, 2.063, -1.185], [-1.076, 1.214, -2.36], [-0.636, -0.211, -2.49], [0.13, -0.824, -1.806], [-0.712, -0.525, -3.915], [-0.405, -1.703, -4.112], [-0.623, 0.476, 0.894], [0.585, -2.831, 0.971], [2.206, -2.808, 1.52], [1.507, -1.398, 0.953], [-1.164, -1.652, 2.286], [-0.714, -0.992, 3.916], [1.014, 1.196, 3.849], [1.252, 3.285, 2.751], [0.473, 3.873, 0.469], [-1.01, 2.937, -1.373], [-1.285, 1.646, -3.289], [-0.548, -2.063, -5.181], [0.774, -1.847, -3.893], [-0.999, -2.58, -3.375], [-1.246, -0.302, 0.374]],
 "relaxed_positions": [[1.329, -2.244, 1.512], [0.882, -1.846, 2.794], [-0.314, -1.092, 2.73], [-0.118, 0.252, 2.078], [0.589, 1.254, 2.744], [0.789, 2.488, 2.14], [0.295, 2.722, 0.862], [-0.375, 1.716, 0.161], [-0.853, 2.028, -1.191], [-0.956, 1.268, -2.295], [-0.504, -0.126, -2.483], [0.064, -0.837, -1.69], [-0.792, -0.519, -3.74], [-0.368, -1.848, -4.053], [-0.592, 0.489, 0.794], [0.556, -2.82, 0.992], [2.204, -2.869, 1.664], [1.593, -1.388, 0.888], [-1.082, -1.655, 2.188], [-0.638, -0.971, 3.762], [0.972, 1.063, 3.738], [1.32, 3.269, 2.664], [0.442, 3.687, 0.395], [-1.155, 3.063, -1.32], [-1.354, 1.723, -3.19], [-0.637, -2.002, -5.091], [0.706, -1.945, -3.914], [-0.875, -2.567, -3.414], [-1.129, -0.292, 0.277]],
 "forces": [[-201.0, 139.1, -34.4], [100.0, -94.1, 0.3], [-45.3, -32.4, 132.3], [-80.2, 42.0, -151.2], [41.8, -136.7, 235.8], [3.1, 203.2, -104.3], [66.4, 31.4, -11.7], [-41.6, 70.2, 94.6], [35.6, -329.6, -59.7], [19.4, 19.5, 102.7], [49.5, 58.0, -49.7], [-27.4, -14.1, 14.6], [-86.8, 180.4, 82.9], [92.6, -262.7, -23.2], [19.8, -19.6, -42.4], [14.4, -0.2, 20.3], [129.1, -79.7, 33.0], [11.3, -10.7, -3.5], [-3.3, 11.0, -18.7], [17.0, 3.2, -68.1], [-16.4, -2.6, -76.7], [-15.5, -30.2, -22.3], [-26.9, -78.5, 13.9], [-34.2, 239.7, -35.9], [-17.9, 15.2, -23.6], [-1.7, 16.7, 28.4], [-53.9, -7.9, -8.5], [36.3, 54.0, -44.6], [16.0, 15.4, 19.7]],
 "work": [[12.1], [9.9], [1.8], [11.9], [13.5], [6.8], [3.1], [13.0], [6.3], [5.0], [5.6], [1.8], [11.3], [20.1], [2.3], [0.0], [4.7], [0.5], [0.8], [5.9], [4.8], [0.7], [7.2], [16.6], [0.0], [1.9], [2.3], [3.5], [0.1]]}

Sum of the work: 173.3 kcal/mol. Energy above the relaxed shape: 174.9 kcal/mol